Electron affinities of radicals, computed (gas phase, 298.15 K, ±0.02 eV)

{"radical": "O=C=NC[CH]C(=O)O", "anion": "O=C=NC[CH-]C(=O)O", "electron_affinity_ev": 2.349}
{"radical": "[O]C(=O)CCN=C=O", "anion": "O=C=NCCC(=O)[O-]", "electron_affinity_ev": 3.811}